Relaxed molecules, calculated positions (Å). Atoms in the order of the SMILES, hydrogens last

CC(C)[C@@H]1CC[C@H](CCl)CC1

C1: at (2.940, 0.350, -1.255)
C2: at (1.956, 0.429, -0.090)
C3: at (1.921, -0.924, 0.616)
C4: at (0.603, 0.998, -0.565)
C5: at (-0.255, 1.612, 0.552)
C6: at (-1.153, 0.632, 1.303)
C7: at (-2.028, -0.161, 0.335)
C8: at (-2.922, -1.098, 1.121)
Cl9: at (-4.115, -1.937, 0.082)
C10: at (-1.146, -0.903, -0.661)
C11: at (-0.241, 0.054, -1.435)
H12: at (3.039, 1.312, -1.760)
H13: at (2.616, -0.385, -1.993)
H14: at (3.927, 0.047, -0.905)
H15: at (2.353, 1.162, 0.621)
H16: at (1.603, -1.712, -0.066)
H17: at (1.260, -0.933, 1.480)
H18: at (2.922, -1.180, 0.964)
H19: at (0.884, 1.839, -1.208)
H20: at (-0.907, 2.365, 0.099)
H21: at (0.389, 2.144, 1.255)
H22: at (-0.558, -0.066, 1.896)
H23: at (-1.779, 1.185, 2.007)
H24: at (-2.667, 0.542, -0.212)
H25: at (-2.339, -1.874, 1.612)
H26: at (-3.499, -0.559, 1.868)
H27: at (-1.767, -1.460, -1.363)
H28: at (-0.555, -1.638, -0.111)
H29: at (0.403, -0.512, -2.111)
H30: at (-0.882, 0.669, -2.074)

C=CCOCOCC=O

C1: at (-2.480, -1.233, 1.264)
C2: at (-2.095, -1.317, -0.007)
C3: at (-1.070, -0.433, -0.652)
O4: at (-0.424, 0.434, 0.268)
C5: at (0.655, -0.170, 0.920)
O6: at (1.793, -0.261, 0.107)
C7: at (2.302, 1.007, -0.250)
C8: at (1.538, 1.655, -1.384)
O9: at (1.555, 2.842, -1.589)
H10: at (-2.059, -0.490, 1.926)
H11: at (-3.230, -1.900, 1.662)
H12: at (-2.537, -2.061, -0.661)
H13: at (-0.328, -1.041, -1.177)
H14: at (-1.547, 0.208, -1.394)
H15: at (0.422, -1.193, 1.218)
H16: at (0.862, 0.455, 1.790)
H17: at (3.325, 0.847, -0.592)
H18: at (2.323, 1.693, 0.601)
H19: at (0.997, 0.958, -2.047)

O=C(O)C/C(=C\c1cccs1)C1CC1

O1: at (0.533, -2.061, 2.320)
C2: at (0.606, -0.864, 2.218)
O3: at (1.598, -0.154, 2.795)
C4: at (-0.349, 0.015, 1.455)
C5: at (0.287, 0.615, 0.224)
C6: at (0.163, 0.074, -1.002)
C7: at (-0.555, -1.135, -1.386)
C8: at (-0.816, -2.303, -0.708)
C9: at (-1.548, -3.240, -1.484)
C10: at (-1.828, -2.782, -2.740)
S11: at (-1.202, -1.213, -2.987)
C12: at (1.032, 1.881, 0.446)
C13: at (1.167, 2.924, -0.619)
C14: at (0.256, 3.171, 0.554)
H15: at (2.169, -0.797, 3.235)
H16: at (-0.660, 0.826, 2.115)
H17: at (-1.212, -0.591, 1.192)
H18: at (0.626, 0.611, -1.821)
H19: at (-0.463, -2.504, 0.292)
H20: at (-1.844, -4.214, -1.127)
H21: at (-2.364, -3.284, -3.528)
H22: at (1.863, 1.796, 1.135)
H23: at (2.095, 3.474, -0.667)
H24: at (0.697, 2.745, -1.573)
H25: at (0.557, 3.891, 1.299)
H26: at (-0.806, 3.120, 0.363)